Computed reaction enthalpies from bond strengths (gas phase, 298.15 K, bond dissociation enthalpies in kcal/mol, machine-learned potential, ±0.5 kcal/mol):

FCCCCc1cccs1 + O -> Oc1cccs1 + CCCCF: ΔH 14.7 kcal/mol
  broken: C-C in FCCCCc1cccs1 108.2, O-H in O 118.6
  formed: C-O in Oc1cccs1 110.6, C-H in CCCCF 101.5

Fc1ccc(CCCBr)cc1 + Cl -> Fc1ccc(C(Cl)CCBr)cc1 + [H][H]: ΔH 14.7 kcal/mol
  broken: C-H in Fc1ccc(CCCBr)cc1 89.8, Cl-H in Cl 103.0
  formed: C-Cl in Fc1ccc(C(Cl)CCBr)cc1 74.0, H-H in [H][H] 104.1

N#CCCCC1CC1 + N -> N#CCCC(N)C1CC1 + [H][H]: ΔH 15.1 kcal/mol
  broken: C-H in N#CCCCC1CC1 97.5, N-H in N 107.2
  formed: C-N in N#CCCC(N)C1CC1 85.5, H-H in [H][H] 104.1